Calculated bonds broken and formed (isolated molecules, 298.15 K, bond dissociation enthalpies in kcal/mol, ±0.5 kcal/mol)

NC(Cl)C(=O)OCC(F)(F)F + N (ammonia) -> NC(F)(F)F + COC(=O)C(N)Cl: ΔH -1.1 kcal/mol
  broken: C-C in NC(Cl)C(=O)OCC(F)(F)F 96.1, N-H in N (ammonia) 107.2
  formed: C-N in NC(F)(F)F 104.3, C-H in COC(=O)C(N)Cl 100.1